## Deprotonation enthalpies, calculated (isolated molecules, 298.15 K, from a machine-learned potential, ±2 kJ/mol)

### COCS(C)(=O)=O

ion formed: atom; deprotonation enthalpy (kJ/mol)
[CH2-]S(=O)(=O)COC: C; 1527
CO[CH-]S(C)(=O)=O: C; 1543

### COCS(C)=O

[CH2-]S(=O)COC: C; 1552
CO[CH-]S(C)=O: C; 1578

### COC[N+](=O)[O-]

CO[CH-][N+](=O)[O-]: C; 1486

### COc1ccc(COCCC(=O)O)cc1

COc1ccc(COCCC(=O)[O-])cc1: O; 1425
COc1ccc(COC[CH-]C(=O)O)cc1: C; 1516

### COc1ccc(COCNC(C)=O)cc1

COc1ccc(COC[N-]C(C)=O)cc1: N; 1483
[CH2-]C(=O)NCOCc1ccc(OC)cc1: C; 1549

### CP(C)COCC=O

CP(C)CO[CH-]C=O: C; 1492

### CP(C)COCCC#N

CP(C)COC[CH-]C#N: C; 1511

### CS(=O)(=O)COCBr

[CH2-]S(=O)(=O)COCBr: C; 1491
CS(=O)(=O)[CH-]OCBr: C; 1499

### CS(=O)(=O)COCC=O

CS(=O)(=O)CO[CH-]C=O: C; 1462
[CH2-]S(=O)(=O)COCC=O: C; 1503
CS(=O)(=O)[CH-]OCC=O: C; 1513

### CS(=O)(=O)COCCN

[CH2-]S(=O)(=O)COCCN: C; 1521
CS(=O)(=O)[CH-]OCCN: C; 1533
CS(=O)(=O)COCC[NH-]: N; 1597

### CS(=O)(=O)COCCO

CS(=O)(=O)COCC[O-]: O; 1492
[CH2-]S(=O)(=O)COCCO: C; 1501
CS(=O)(=O)[CH-]OCCO: C; 1509